## Effects of one substituent (computed, gas phase, 298.15 K, ±0.02 eV)

### Bond dissociation enthalpy

substituent: molecule | product | bond dissociation enthalpy (eV)
H: 2-aminofuran (Nc1ccco1) | Nc1[c]cco1 + [H] | 5.230
isopropyl: CC(C)c1ccc(N)o1 | CC(C)c1c[c]c(N)o1 + [H] | 5.202
cyano: N#Cc1ccc(N)o1 | N#Cc1c[c]c(N)o1 + [H] | 5.263
nitro: Nc1ccc([N+](=O)[O-])o1 | Nc1[c]cc([N+](=O)[O-])o1 + [H] | 5.260
chloro: Nc1ccc(Cl)o1 | Nc1[c]cc(Cl)o1 + [H] | 5.230
methoxycarbonyl: COC(=O)c1ccc(N)o1 | COC(=O)c1c[c]c(N)o1 + [H] | 5.240
hydroxy: Nc1ccc(O)o1 | Nc1[c]cc(O)o1 + [H] | 5.171
hydroxymethyl: Nc1ccc(CO)o1 | Nc1[c]cc(CO)o1 + [H] | 5.228
methylsulfonyl: CS(=O)(=O)c1ccc(N)o1 | CS(=O)(=O)c1c[c]c(N)o1 + [H] | 5.248
acetyl: CC(=O)c1ccc(N)o1 | CC(=O)c1c[c]c(N)o1 + [H] | 5.236
methylthio: CSc1ccc(N)o1 | CSc1c[c]c(N)o1 + [H] | 5.216
carbamoyl: NC(=O)c1ccc(N)o1 | NC(=O)c1c[c]c(N)o1 + [H] | 5.238
trifluoromethyl: Nc1ccc(C(F)(F)F)o1 | Nc1[c]cc(C(F)(F)F)o1 + [H] | 5.259
bromo: Nc1ccc(Br)o1 | Nc1[c]cc(Br)o1 + [H] | 5.227
4-cyanophenyl: N#Cc1ccc(-c2ccc(N)o2)cc1 | N#Cc1ccc(-c2c[c]c(N)o2)cc1 + [H] | 5.247

substituent: molecule | product | bond dissociation enthalpy (eV)
isopropyl: CSc1ccc2nc(C(C)C)[nH]c2c1 | CSc1ccc2c(c1)[N]C(C(C)C)=N2 + [H] | 4.047
methylthio: CSc1ccc2nc(SC)[nH]c2c1 | CSC1=Nc2ccc(SC)cc2[N]1 + [H] | 3.870
ethynyl: C#Cc1nc2ccc(SC)cc2[nH]1 | C#CC1=Nc2ccc(SC)cc2[N]1 + [H] | 4.089
hydroxy: CSc1ccc2nc(O)[nH]c2c1 | CSc1ccc2c(c1)[N]C(O)=N2 + [H] | 3.863
amino: CSc1ccc2nc(N)[nH]c2c1 | CSc1ccc2c(c1)[N]C(N)=N2 + [H] | 3.605
fluoro: CSc1ccc2nc(F)[nH]c2c1 | CSc1ccc2c(c1)[N]C(F)=N2 + [H] | 3.855
H: CSc1ccc2nc[nH]c2c1 | CSc1ccc2c(c1)[N]C=N2 + [H] | 4.106
methoxycarbonyl: COC(=O)c1nc2ccc(SC)cc2[nH]1 | COC(=O)C1=Nc2ccc(SC)cc2[N]1 + [H] | 4.299
ethyl: CCc1nc2ccc(SC)cc2[nH]1 | CCC1=Nc2ccc(SC)cc2[N]1 + [H] | 4.024
nitro: CSc1ccc2nc([N+](=O)[O-])[nH]c2c1 | CSc1ccc2c(c1)[N]C([N+](=O)[O-])=N2 + [H] | 4.504
methylsulfonyl: CSc1ccc2nc(S(C)(=O)=O)[nH]c2c1 | CSc1ccc2c(c1)[N]C(S(C)(=O)=O)=N2 + [H] | 4.227
acetamido: CSc1ccc2nc(NC(C)=O)[nH]c2c1 | CSc1ccc2c(c1)[N]C(NC(C)=O)=N2 + [H] | 3.936
benzyl: CSc1ccc2nc(Cc3ccccc3)[nH]c2c1 | CSc1ccc2c(c1)[N]C(Cc1ccccc1)=N2 + [H] | 4.109
acetyl: CSc1ccc2nc(C(C)=O)[nH]c2c1 | CSc1ccc2c(c1)[N]C(C(C)=O)=N2 + [H] | 4.315
tert-butyl: CSc1ccc2nc(C(C)(C)C)[nH]c2c1 | CSc1ccc2c(c1)[N]C(C(C)(C)C)=N2 + [H] | 4.009
formyl: CSc1ccc2nc(C=O)[nH]c2c1 | CSc1ccc2c(c1)[N]C(C=O)=N2 + [H] | 4.263
trifluoromethyl: CSc1ccc2nc(C(F)(F)F)[nH]c2c1 | CSc1ccc2c(c1)[N]C(C(F)(F)F)=N2 + [H] | 4.075
carbamoyl: CSc1ccc2nc(C(N)=O)[nH]c2c1 | CSc1ccc2c(c1)[N]C(C(N)=O)=N2 + [H] | 4.646
methyl: CSc1ccc2nc(C)[nH]c2c1 | CSc1ccc2c(c1)[N]C(C)=N2 + [H] | 4.291
vinyl: C=Cc1nc2ccc(SC)cc2[nH]1 | C=CC1=Nc2ccc(SC)cc2[N]1 + [H] | 4.044
chloro: CSc1ccc2nc(Cl)[nH]c2c1 | CSc1ccc2c(c1)[N]C(Cl)=N2 + [H] | 3.997
cyano: CSc1ccc2nc(C#N)[nH]c2c1 | CSc1ccc2c(c1)[N]C(C#N)=N2 + [H] | 4.365
acetoxy: CSc1ccc2nc(OC(C)=O)[nH]c2c1 | CSc1ccc2c(c1)[N]C(OC(C)=O)=N2 + [H] | 4.065
phenyl: CSc1ccc2nc(-c3ccccc3)[nH]c2c1 | CSc1ccc2c(c1)[N]C(c1ccccc1)=N2 + [H] | 3.971
dimethylamino: CSc1ccc2nc(N(C)C)[nH]c2c1 | CSc1ccc2c(c1)[N]C(N(C)C)=N2 + [H] | 3.555
cyclopropyl: CSc1ccc2nc(C3CC3)[nH]c2c1 | CSc1ccc2c(c1)[N]C(C1CC1)=N2 + [H] | 4.004
hydroxymethyl: CSc1ccc2nc(CO)[nH]c2c1 | CSc1ccc2c(c1)[N]C(CO)=N2 + [H] | 4.077
methoxy: COc1nc2ccc(SC)cc2[nH]1 | COC1=Nc2ccc(SC)cc2[N]1 + [H] | 3.909
mercapto: CSc1ccc2nc(S)[nH]c2c1 | CSc1ccc2c(c1)[N]C(S)=N2 + [H] | 3.900
carboxy: CSc1ccc2nc(C(=O)O)[nH]c2c1 | CSc1ccc2c(c1)[N]C(C(=O)O)=N2 + [H] | 4.319
bromo: CSc1ccc2nc(Br)[nH]c2c1 | CSc1ccc2c(c1)[N]C(Br)=N2 + [H] | 4.015
aminomethyl: CSc1ccc2nc(CN)[nH]c2c1 | CSc1ccc2c(c1)[N]C(CN)=N2 + [H] | 4.136

### Proton affinity

substituent: molecule | product | proton affinity (eV)
fluoro: CC(=O)NN1CCC(F)CC1 | CC(=O)N[NH+]1CCC(F)CC1 | 9.732
acetamido: CC(=O)NC1CCN(NC(C)=O)CC1 | CC(=O)NC1CC[NH+](NC(C)=O)CC1 | 10.004
carboxy: CC(=O)NN1CCC(C(=O)O)CC1 | CC(=O)N[NH+]1CCC(C(=O)O)CC1 | 9.800
mercapto: CC(=O)NN1CCC(S)CC1 | CC(=O)N[NH+]1CCC(S)CC1 | 9.725
acetoxy: CC(=O)NN1CCC(OC(C)=O)CC1 | CC(=O)N[NH+]1CCC(OC(C)=O)CC1 | 9.867
trifluoromethyl: CC(=O)NN1CCC(C(F)(F)F)CC1 | CC(=O)N[NH+]1CCC(C(F)(F)F)CC1 | 9.550
hydroxy: CC(=O)NN1CCC(O)CC1 | CC(=O)N[NH+]1CCC(O)CC1 | 9.877
methylthio: CSC1CCN(NC(C)=O)CC1 | CSC1CC[NH+](NC(C)=O)CC1 | 9.848
hydroxymethyl: CC(=O)NN1CCC(CO)CC1 | CC(=O)N[NH+]1CCC(CO)CC1 | 9.992
cyclopropyl: CC(=O)NN1CCC(C2CC2)CC1 | CC(=O)N[NH+]1CCC(C2CC2)CC1 | 9.872
ethynyl: C#CC1CCN(NC(C)=O)CC1 | C#CC1CC[NH+](NC(C)=O)CC1 | 9.752
ethyl: CCC1CCN(NC(C)=O)CC1 | CCC1CC[NH+](NC(C)=O)CC1 | 9.868
vinyl: C=CC1CCN(NC(C)=O)CC1 | C=CC1CC[NH+](NC(C)=O)CC1 | 9.811
amino: CC(=O)NN1CCC(N)CC1 | CC(=O)N[NH+]1CCC(N)CC1 | 9.944
benzyl: CC(=O)NN1CCC(Cc2ccccc2)CC1 | CC(=O)N[NH+]1CCC(Cc2ccccc2)CC1 | 9.842
cyano: CC(=O)NN1CCC(C#N)CC1 | CC(=O)N[NH+]1CCC(C#N)CC1 | 9.554
carbamoyl: CC(=O)NN1CCC(C(N)=O)CC1 | CC(=O)N[NH+]1CCC(C(N)=O)CC1 | 10.016
phenyl: CC(=O)NN1CCC(c2ccccc2)CC1 | CC(=O)N[NH+]1CCC(c2ccccc2)CC1 | 9.844
tert-butyl: CC(=O)NN1CCC(C(C)(C)C)CC1 | CC(=O)N[NH+]1CCC(C(C)(C)C)CC1 | 9.898
aminomethyl: CC(=O)NN1CCC(CN)CC1 | CC(=O)N[NH+]1CCC(CN)CC1 | 9.922
nitro: CC(=O)NN1CCC([N+](=O)[O-])CC1 | CC(=O)N[NH+]1CCC([N+](=O)[O-])CC1 | 9.508
chloro: CC(=O)NN1CCC(Cl)CC1 | CC(=O)N[NH+]1CCC(Cl)CC1 | 9.709
H: CC(=O)NN1CCCCC1 | CC(=O)N[NH+]1CCCCC1 | 9.822
acetyl: CC(=O)NN1CCC(C(C)=O)CC1 | CC(=O)N[NH+]1CCC(C(C)=O)CC1 | 9.874
isopropyl: CC(=O)NN1CCC(C(C)C)CC1 | CC(=O)N[NH+]1CCC(C(C)C)CC1 | 9.868
methyl: CC(=O)NN1CCC(C)CC1 | CC(=O)N[NH+]1CCC(C)CC1 | 9.847
formyl: CC(=O)NN1CCC(C=O)CC1 | CC(=O)N[NH+]1CCC(C=O)CC1 | 9.759
bromo: CC(=O)NN1CCC(Br)CC1 | CC(=O)N[NH+]1CCC(Br)CC1 | 9.702